Relaxed molecules: computed positions (Å); atoms in the order of the SMILES, hydrogens last

**CC[C@@H]1CC[C@@H]1OC(F)(F)F**

Angles: C1–C2–C3 112°, C2–C3–C4 113°, C2–C3–C6 114°, C4–C3–C6 87°, C3–C4–C5 89°, C4–C5–C6 87°, C3–C6–C5 90°, C3–C6–O7 119°, C5–C6–O7 114°, C6–O7–C8 115°, O7–C8–F9 109°, O7–C8–F10 113°, O7–C8–F11 113°, F9–C8–F10 108°, F9–C8–F11 108°, F10–C8–F11 106°

Positions:
C1 2.041 1.187 1.303
C2 0.645 0.670 0.989
C3 0.625 -0.162 -0.282
C4 0.686 0.690 -1.578
C5 -0.860 0.627 -1.653
C6 -0.786 -0.591 -0.739
O7 -1.835 -0.647 0.237
C8 -1.995 -1.829 0.835
F9 -2.916 -1.706 1.774
F10 -2.392 -2.788 -0.013
F11 -0.869 -2.277 1.406
H12 2.429 1.807 0.494
H13 2.042 1.788 2.210
H14 2.735 0.359 1.448
H15 -0.051 1.507 0.893
H16 0.283 0.063 1.820
H17 1.349 -0.973 -0.204
H18 1.133 1.677 -1.489
H19 1.155 0.159 -2.402
H20 -1.334 0.501 -2.622
H21 -1.319 1.462 -1.128
H22 -0.767 -1.525 -1.299

**CC(=O)C/C=C/N[N+](=O)[O-]**

Double bonds: C2=O3, C5=C6, N8=O9

Angles: C1–C2–O3 122°, C1–C2–C4 116°, O3–C2–C4 122°, C2–C4–C5 113°, C4–C5–C6 122°, C5–C6–N7 122°, C6–N7–N8 120°, N7–N8–O9 115°, N7–N8–O10 118°, O9–N8–O10 127°

Positions:
C1 -2.496 -1.701 -1.500
C2 -1.907 -0.566 -0.707
O3 -2.368 0.552 -0.737
C4 -0.705 -0.912 0.157
C5 -0.026 0.291 0.719
C6 1.291 0.467 0.635
N7 1.939 1.567 1.211
N8 3.176 1.953 0.747
O9 3.517 3.084 1.052
O10 3.827 1.136 0.124
H11 -1.791 -2.001 -2.277
H12 -3.429 -1.391 -1.958
H13 -2.659 -2.570 -0.862
H14 -0.011 -1.524 -0.423
H15 -1.081 -1.561 0.955
H16 -0.653 1.034 1.195
H17 1.964 -0.231 0.161
H18 1.416 2.376 1.507

**C#CC[C@@H]1CC[C@@H](Oc2ccccc2)C1**

Triple bond: C1#C2
Aromatic bonds: C9:C10, C9:C14, C10:C11, C11:C12, C12:C13, C13:C14

Angles: C1–C2–C3 178°, C2–C3–C4 113°, C3–C4–C5 114°, C3–C4–C15 113°, C5–C4–C15 105°, C4–C5–C6 106°, C5–C6–C7 104°, C6–C7–O8 106°, C6–C7–C15 103°, O8–C7–C15 111°, C7–O8–C9 119°, O8–C9–C10 125°, O8–C9–C14 115°, C10–C9–C14 120°, C9–C10–C11 119°, C10–C11–C12 121°, C11–C12–C13 119°, C12–C13–C14 120°, C9–C14–C13 120°, C4–C15–C7 104°

Positions:
C1 -0.177 -1.586 -4.531
C2 0.224 -0.622 -3.929
C3 0.709 0.525 -3.161
C4 0.858 0.218 -1.668
C5 1.816 -0.962 -1.370
C6 1.003 -1.960 -0.534
C7 -0.074 -1.112 0.119
O8 0.569 -0.412 1.188
C9 -0.193 0.348 2.020
C10 -1.585 0.390 2.010
C11 -2.253 1.194 2.934
C12 -1.552 1.954 3.858
C13 -0.159 1.908 3.859
C14 0.518 1.114 2.948
C15 -0.474 -0.156 -0.997
H16 -0.529 -2.425 -5.079
H17 1.672 0.840 -3.568
H18 0.019 1.361 -3.299
H19 1.246 1.120 -1.195
H20 2.182 -1.421 -2.288
H21 2.679 -0.609 -0.808
H22 0.514 -2.688 -1.183
H23 1.594 -2.497 0.204
H24 -0.901 -1.705 0.515
H25 -2.156 -0.187 1.299
H26 -3.333 1.220 2.920
H27 -2.080 2.575 4.568
H28 0.402 2.494 4.572
H29 1.597 1.064 2.937
H30 -1.111 -0.697 -1.701
H31 -1.023 0.714 -0.639

**C1=C(C2CCC2)[C@@H](Oc2ccccc2)CC1**

Double bond: C1=C2
Aromatic bonds: C9:C10, C9:C14, C10:C11, C11:C12, C12:C13, C13:C14

Angles: C2–C1–C16 113°, C1–C2–C3 129°, C1–C2–C7 111°, C3–C2–C7 121°, C2–C3–C4 120°, C2–C3–C6 119°, C4–C3–C6 88°, C3–C4–C5 88°, C4–C5–C6 88°, C3–C6–C5 88°, C2–C7–O8 107°, C2–C7–C15 104°, O8–C7–C15 113°, C7–O8–C9 118°, O8–C9–C10 125°, O8–C9–C14 116°, C10–C9–C14 120°, C9–C10–C11 119°, C10–C11–C12 121°, C11–C12–C13 119°, C12–C13–C14 121°, C9–C14–C13 120°, C7–C15–C16 106°, C1–C16–C15 103°

Positions:
C1 1.847 0.417 1.855
C2 0.760 -0.166 1.344
C3 -0.346 -0.851 2.058
C4 -0.210 -1.190 3.556
C5 -0.972 -2.504 3.278
C6 -0.585 -2.361 1.790
C7 0.721 0.000 -0.152
O8 -0.321 0.943 -0.431
C9 -0.743 1.061 -1.718
C10 -0.169 0.404 -2.805
C11 -0.696 0.602 -4.082
C12 -1.777 1.443 -4.286
C13 -2.341 2.101 -3.193
C14 -1.831 1.914 -1.920
C15 2.119 0.528 -0.508
C16 2.710 1.062 0.808
H17 2.072 0.462 2.912
H18 -1.279 -0.311 1.879
H19 0.830 -1.391 3.812
H20 -0.628 -0.492 4.278
H21 -2.044 -2.373 3.418
H22 -0.651 -3.400 3.802
H23 -1.319 -2.637 1.037
H24 0.359 -2.867 1.579
H25 0.477 -0.935 -0.663
H26 0.683 -0.246 -2.678
H27 -0.243 0.089 -4.919
H28 -2.178 1.590 -5.278
H29 -3.186 2.760 -3.335
H30 -2.259 2.413 -1.063
H31 2.726 -0.301 -0.876
H32 2.069 1.279 -1.293
H33 2.644 2.149 0.875
H34 3.763 0.802 0.916

**C1=C[C@@H](c2cccs2)[C@@H](c2ccccc2)CC1**

Double bond: C1=C2
Aromatic bonds: C4:C5, C4:S8, C5:C6, C6:C7, C7:S8, C10:C11, C10:C15, C11:C12, C12:C13, C13:C14, C14:C15

Angles: C2–C1–C17 124°, C1–C2–C3 124°, C2–C3–C4 112°, C2–C3–C9 110°, C4–C3–C9 114°, C3–C4–C5 127°, C3–C4–S8 122°, C5–C4–S8 110°, C4–C5–C6 113°, C5–C6–C7 112°, C6–C7–S8 112°, C4–S8–C7 92°, C3–C9–C10 111°, C3–C9–C16 110°, C10–C9–C16 115°, C9–C10–C11 122°, C9–C10–C15 119°, C11–C10–C15 118°, C10–C11–C12 121°, C11–C12–C13 120°, C12–C13–C14 120°, C13–C14–C15 120°, C10–C15–C14 121°, C9–C16–C17 110°, C1–C17–C16 112°

Positions:
C1 1.175 3.227 0.354
C2 0.138 2.800 -0.369
C3 -0.442 1.414 -0.263
C4 -0.207 0.616 -1.515
C5 -1.068 -0.268 -2.107
C6 -0.517 -0.911 -3.248
C7 0.760 -0.502 -3.506
S8 1.288 0.668 -2.374
C9 0.060 0.716 1.032
C10 -0.412 -0.713 1.107
C11 0.334 -1.767 0.580
C12 -0.155 -3.069 0.612
C13 -1.401 -3.337 1.169
C14 -2.153 -2.295 1.699
C15 -1.658 -0.996 1.667
C16 1.568 0.895 1.183
C17 1.906 2.372 1.347
H18 1.519 4.246 0.225
H19 -0.324 3.464 -1.089
H20 -1.529 1.502 -0.175
H21 -2.058 -0.460 -1.718
H22 -1.043 -1.638 -3.846
H23 1.410 -0.813 -4.307
H24 -0.414 1.261 1.856
H25 1.296 -1.574 0.126
H26 0.436 -3.873 0.195
H27 -1.780 -4.349 1.193
H28 -3.120 -2.492 2.140
H29 -2.245 -0.187 2.086
H30 2.079 0.505 0.301
H31 1.925 0.323 2.040
H32 1.651 2.702 2.359
H33 2.981 2.530 1.242

**CC(=O)O/C=C/OCOC(C)=O**

Double bonds: C2=O3, C5=C6, C10=O12

Angles: C1–C2–O3 126°, C1–C2–O4 110°, O3–C2–O4 124°, C2–O4–C5 116°, O4–C5–C6 117°, C5–C6–O7 127°, C6–O7–C8 117°, O7–C8–O9 112°, C8–O9–C10 116°, O9–C10–C11 110°, O9–C10–O12 123°, C11–C10–O12 126°

Positions:
C1 -0.471 -4.302 0.561
C2 -0.640 -2.899 0.067
O3 -1.664 -2.402 -0.315
O4 0.545 -2.239 0.114
C5 0.533 -0.917 -0.304
C6 1.699 -0.276 -0.300
O7 1.919 1.010 -0.696
C8 0.883 1.640 -1.385
O9 -0.213 1.941 -0.537
C10 -0.105 3.099 0.173
C11 -1.281 3.262 1.083
O12 0.811 3.864 0.056
H13 -0.166 -4.284 1.605
H14 -1.410 -4.834 0.458
H15 0.312 -4.802 -0.005
H16 -0.427 -0.517 -0.579
H17 2.607 -0.753 0.038
H18 1.301 2.553 -1.790
H19 0.480 0.983 -2.154
H20 -1.323 2.424 1.776
H21 -1.192 4.195 1.627
H22 -2.199 3.251 0.499

**O=C(Cc1ccncc1)NCCCl**

Double bond: O1=C2
Aromatic bonds: C4:C5, C4:C9, C5:C6, C6:N7, N7:C8, C8:C9

Angles: O1–C2–C3 121°, O1–C2–N10 123°, C3–C2–N10 117°, C2–C3–C4 116°, C3–C4–C5 122°, C3–C4–C9 121°, C5–C4–C9 117°, C4–C5–C6 119°, C5–C6–N7 124°, C6–N7–C8 117°, N7–C8–C9 124°, C4–C9–C8 119°, C2–N10–C11 120°, N10–C11–C12 113°, C11–C12–Cl13 111°

Positions:
O1 -1.186 0.891 -2.452
C2 -0.533 0.442 -1.526
C3 0.887 0.935 -1.269
C4 1.548 0.426 -0.022
C5 2.457 -0.627 -0.056
C6 3.017 -1.080 1.133
N7 2.733 -0.566 2.331
C8 1.859 0.444 2.358
C9 1.248 0.968 1.226
N10 -1.005 -0.523 -0.701
C11 -2.381 -0.951 -0.799
C12 -3.347 0.045 -0.189
Cl13 -3.024 0.244 1.558
H14 1.466 0.660 -2.150
H15 0.826 2.023 -1.257
H16 2.731 -1.089 -0.995
H17 3.727 -1.897 1.122
H18 1.638 0.854 3.335
H19 0.546 1.786 1.319
H20 -0.493 -0.733 0.138
H21 -2.628 -1.061 -1.854
H22 -2.478 -1.918 -0.309
H23 -3.234 1.020 -0.651
H24 -4.372 -0.297 -0.288